Electron affinities of radicals, computed (gas phase, 298.15 K, from a machine-learned potential, ±0.5 kcal/mol)

radical	anion	electron affinity (kcal/mol)
[O]Cc1ccccc1C(F)(F)F	[O-]Cc1ccccc1C(F)(F)F	54.5